Calculated heats of reaction (isolated molecules, 298.15 K, ±0.03 eV)

reaction: type, ΔH (eV), ΔG (eV), log10 K
CN=CC=NC(=O)Cc1ccco1 + O (water) ⇌ O=CC=NC(=O)Cc1ccco1 + CN (methylamine): reverse of the imine formation with methylamine, 0.361, 0.298, -5.0
O=C(CCl)OC1CCN([N+](=O)[O-])C1 + Cl (hydrogen chloride) ⇌ CC(=O)OC1CCN([N+](=O)[O-])C1 + ClCl (chlorine): reverse of the chlorination of a saturated carbon, 0.967, 0.924, -15.6
N#CC=CC(O)O ⇌ N#CC=CC=O + O (water): reverse of the hydration of the carbonyl group, 0.272, -0.214, 3.6
CC(C)c1nc(C(F)(F)F)co1 ⇌ FC(F)(F)c1coc(C2CC2)n1 + [H][H] (hydrogen): reverse of the opening of the three-membered ring with hydrogen, 1.581, 1.234, -20.9
CN=C1C=CCC(c2ccc(C#N)cc2)C1 + O (water) ⇌ N#Cc1ccc(C2CC=CC(=O)C2)cc1 + CN (methylamine): reverse of the imine formation with methylamine, 0.072, 0.017, -0.3
CCC(=O)C(O)(C#N)CBr ⇌ CCC(=O)C(=O)CBr + C#N (hydrogen cyanide): reverse of the addition of hydrogen cyanide to the carbonyl group, 0.641, 0.125, -2.1
Nc1cc2cccc(F)c2[nH]1 + 2 O (water) ⇌ O=[N+]([O-])c1cc2cccc(F)c2[nH]1 + 3 [H][H] (hydrogen): reverse of the reduction of the nitro group with hydrogen, 4.787, 4.659, -78.7
CS(=O)(=O)CCN + Cc1cc(Cl)cc(C(F)(F)F)c1 ⇌ CS(=O)(=O)C(CN)c1cc(Cl)cc(C(F)(F)F)c1 + C (methane): reverse of the exchange of groups with methane, -0.134, 0.050, -0.8